Enthalpies of isomers, computed (isolated molecules, 298.15 K, ±0.9 kJ/mol)

C2H7BN2O2

isomer	ΔH relative to the lowest isomer listed (kJ/mol)
C/N=N\CB(O)O	32
C/N=N/CB(O)O	0

C8H14ClN3O3S

isomer	ΔH relative to the lowest isomer listed (kJ/mol)
CCOC[C@](C)(OCc1nnon1)[C@@H](S)Cl	0
CCOC[C@](C)(OCc1nnon1)[C@H](S)Cl	3